Relaxed molecules: computed positions (Å); atoms in the order of the SMILES, hydrogens last

## CC(=O)C[C@@H]1C[C@@H]1CCO

24
CC(=O)C[C@@H]1C[C@@H]1CCO
C -2.484 -0.627 2.004
C -1.761 -0.617 0.685
O -2.308 -0.267 -0.341
C -0.319 -1.075 0.706
C 0.296 -1.181 -0.661
C 1.767 -1.451 -0.809
C 1.203 -0.129 -1.253
C 1.603 1.137 -0.539
C 0.646 2.292 -0.782
O -0.627 2.085 -0.199
H -3.483 -0.222 1.882
H -2.542 -1.647 2.383
H -1.929 -0.038 2.734
H -0.291 -2.043 1.216
H 0.232 -0.387 1.351
H -0.344 -1.673 -1.379
H 2.090 -2.161 -1.554
H 2.360 -1.439 0.096
H 1.098 -0.008 -2.325
H 1.687 0.965 0.536
H 2.597 1.433 -0.887
H 1.039 3.199 -0.327
H 0.553 2.475 -1.858
H -1.082 1.384 -0.676

Bonds of each atom but hydrogen, with their lengths:
C1: C2 1.504, H11 1.085, H12 1.090, H13 1.090
C2: C1 1.504, O3 1.214, C4 1.513
O3: C2 1.214
C4: C2 1.513, C5 1.503, H14 1.094, H15 1.092
C5: C4 1.503, C6 1.503, C7 1.510, H16 1.080
C6: C5 1.503, C7 1.504, H17 1.079, H18 1.082
C7: C5 1.510, C6 1.504, C8 1.507, H19 1.084
C8: C7 1.507, C9 1.520, H20 1.092, H21 1.094
C9: C8 1.520, O10 1.415, H22 1.088, H23 1.095
O10: C9 1.415, H24 0.962

## O=C(O)/C=C\C=C\c1ccco1

20
O=C(O)/C=C\C=C\c1ccco1
O 0.044 -1.339 -2.896
C -0.716 -2.235 -2.617
O -1.085 -3.167 -3.528
C -1.360 -2.493 -1.322
C -1.195 -1.735 -0.218
C -0.383 -0.553 -0.075
C -0.323 0.095 1.108
C 0.455 1.275 1.359
C 0.614 2.037 2.482
C 1.513 3.089 2.134
C 1.832 2.888 0.831
O 1.200 1.792 0.341
H -0.626 -2.933 -4.344
H -2.004 -3.359 -1.285
H -1.733 -2.047 0.671
H 0.175 -0.198 -0.927
H -0.888 -0.274 1.956
H 0.142 1.862 3.433
H 1.874 3.882 2.762
H 2.466 3.410 0.139

Bonds of each atom but hydrogen, with their lengths:
O1: C2 1.208
C2: O1 1.208, O3 1.355, C4 1.469
O3: C2 1.355, H13 0.965
C4: C2 1.469, C5 1.349, H14 1.080
C5: C4 1.349, C6 1.441, H15 1.085
C6: C5 1.441, C7 1.350, H16 1.079
C7: C6 1.350, C8 1.436, H17 1.084
C8: C7 1.436, C9 1.366, O12 1.363
C9: C8 1.366, C10 1.427, H18 1.076
C10: C9 1.427, C11 1.356, H19 1.074
C11: C10 1.356, O12 1.357, H20 1.074
O12: C8 1.363, C11 1.357